Conformers (computed, isolated molecules, atoms numbered as in the SMILES, hydrogens last, from a machine-learned potential, ±0.4 kJ/mol)

CC(C)(C)c1ccc(OC(F)(F)F)[nH]1

conformer: shape, energy above the lowest (kJ/mol)
1: C1-C2-C5-C6 3°; C7-C8-O9-C10 83°; C8-O9-C10-F11 177°, 0.0
2: C1-C2-C5-C6 120°; C7-C8-O9-C10 0°; C8-O9-C10-F11 61°, 4.9

COCCC(=O)SCS(C)(=O)=O

1: C1-O2-C3-C4 -177°; O2-C3-C4-C5 61°; C3-C4-C5-O6 55°; C4-C5-S7-C8 177°; C5-S7-C8-S9 -97°, 0.0
2: C1-O2-C3-C4 172°; O2-C3-C4-C5 -54°; C3-C4-C5-O6 125°; C4-C5-S7-C8 174°; C5-S7-C8-S9 -95°, 1.8
3: C1-O2-C3-C4 68°; O2-C3-C4-C5 -87°; C3-C4-C5-O6 -38°; C4-C5-S7-C8 172°; C5-S7-C8-S9 101°, 11.2
4: C1-O2-C3-C4 -67°; O2-C3-C4-C5 -49°; C3-C4-C5-O6 99°; C4-C5-S7-C8 173°; C5-S7-C8-S9 100°, 11.7

CC(=O)N/C(C)=C/C(C)C

1: C1-C2-N4-C5 -177°; C2-N4-C5-C6 178°; C5-C7-C8-C9 113°, 0.0
2: C1-C2-N4-C5 176°; C2-N4-C5-C6 7°; C5-C7-C8-C9 -122°, 2.6
3: C1-C2-N4-C5 4°; C2-N4-C5-C6 -135°; C5-C7-C8-C9 -124°, 6.5
4: C1-C2-N4-C5 176°; C2-N4-C5-C6 -175°; C5-C7-C8-C9 65°, 13.8
5: C1-C2-N4-C5 -179°; C2-N4-C5-C6 -36°; C5-C7-C8-C9 59°, 14.5